**Computed reaction thermochemistry (gas phase, 298.15 K, ±0.03 eV)**

reaction	reaction enthalpy (eV)
C=CC(OC=N)[N+](=O)[O-] + O -> N=COC(CCO)[N+](=O)[O-]	-0.465
C=CC(OC=N)[N+](=O)[O-] + Cl -> N=COC(CCCl)[N+](=O)[O-]	-0.693
C=CC(OC=N)[N+](=O)[O-] + [H][H] -> CCC(OC=N)[N+](=O)[O-]	-1.445
C=CC(OC=N)[N+](=O)[O-] + [H][H] -> C=CC(OCN)[N+](=O)[O-]	-0.764